Computed tautomers (isolated molecules, 298.15 K, ±1.5 kJ/mol):

| tautomer A | tautomer B | ΔH (A to B) (kJ/mol) | ΔG (A to B) (kJ/mol) | B at equilibrium (%) |
| --- | --- | --- | --- | --- |
| COC(O)=NC=CO | COC(=O)NCC=O | -88 | -91 | >99 |
| COC(O)=NCC=O | COC(=O)NCC=O | -83 | -85 | >99 |
| COC(=O)NC=CO | COC(=O)NCC=O | -19 | -23 | >99 |
| COC(O)=NCCN | COC(=O)NCCN | -69 | -75 | >99 |
| COC(O)=NCCl | COC(=O)NCCl | -79 | -82 | >99 |
| COC(O)=NCF | COC(=O)NCF | -81 | -82 | >99 |
| COC(O)=NCN(C)C | COC(=O)NCN(C)C | -62 | -67 | >99 |
| COC(O)=NCO | COC(=O)NCO | -81 | -84 | >99 |
| COCN=C(O)OC | COCNC(=O)OC | -75 | -79 | >99 |
| COCN=C(O)OCF | COCNC(=O)OCF | -76 | -79 | >99 |